## Bonds broken and formed, computed (isolated molecules, 298.15 K, bond dissociation enthalpies in kJ/mol, ±2 kJ/mol)

COc1cc(OC(C)=O)ccn1 + OO → COO + CC(=O)Oc1ccnc(O)c1: ΔH -18.6 kJ/mol
  broken: O-C in COc1cc(OC(C)=O)ccn1 438.4, O-O in OO 209.5
  formed: O-O in COO 184.3, C-O in CC(=O)Oc1ccnc(O)c1 482.2

C#Cc1cc(C2CC2)ccn1 + Br → BrC1CC1 + C#Cc1ccccn1: ΔH 45.5 kJ/mol
  broken: C-C in C#Cc1cc(C2CC2)ccn1 474.9, Br-H in Br 364.7
  formed: C-Br in BrC1CC1 324.3, C-H in C#Cc1ccccn1 469.8